Binding of pairs of molecules, computed (gas phase, best geometry found, against the relaxed molecules far apart, machine-learned potential, ±0.1 kcal/mol)

{"pair": "C1=CCCCC1 with Nc1ccccc1", "binding_energy_kcal_per_mol": 4.9, "closest_contact": "H···H 2.64 Å"}
{"pair": "O=CCS with OC=O", "binding_energy_kcal_per_mol": 8.5, "closest_contact": "S···H 2.32 Å"}
{"pair": "NC(N)CCl with F", "binding_energy_kcal_per_mol": 13.2, "closest_contact": "N···H 1.65 Å"}
{"pair": "O=[N+]([O-])/C=C/O with c1ccncc1", "binding_energy_kcal_per_mol": 13.6, "closest_contact": "H···N 1.72 Å"}